# Enthalpies of homolysis (calculated, gas phase, 298.15 K, some bonds left out, ±2 kJ/mol)

## COC(=O)CC(=O)N(C)CC(=O)O

bond,radicals formed,enthalpy of homolysis (kJ/mol)
C-O,COC(=O)CC(=O)N(C)C[C]=O + [OH] (hydroxyl radical),460
C-O,C[O] (methoxy radical) + CN(CC(=O)O)C(=O)C[C]=O,424
C-H,[CH2]OC(=O)CC(=O)N(C)CC(=O)O + [H] (hydrogen atom),420
C-H,COC(=O)[CH]C(=O)N(C)CC(=O)O + [H] (hydrogen atom),400
C-H,[CH2]N(CC(=O)O)C(=O)CC(=O)OC + [H] (hydrogen atom),395
C-N,COC(=O)CC(=O)[N]CC(=O)O + [CH3] (methyl radical),390
C-N,COC(=O)C[C]=O + C[N]CC(=O)O,385
C-H,COC(=O)CC(=O)N(C)[CH]C(=O)O + [H] (hydrogen atom),380
C-C,CO[C]=O + [CH2]C(=O)N(C)CC(=O)O,372
C-O,[CH3] (methyl radical) + CN(CC(=O)O)C(=O)CC([O])=O,372
C-N,C[N]C(=O)CC(=O)OC + [CH2]C(=O)O,362
C-C,[CH2]N(C)C(=O)CC(=O)OC + O=[C]O,357
C-C,[CH2]C(=O)OC + CN([C]=O)CC(=O)O,343

## CC(C#N)CC[N+](=O)[O-]

bond,radicals formed,enthalpy of homolysis (kJ/mol)
C-C,C[CH]CC[N+](=O)[O-] + [C]#N,496
C-H,[CH2]C(C#N)CC[N+](=O)[O-] + [H] (hydrogen atom),430
C-H,CC(C#N)[CH]C[N+](=O)[O-] + [H] (hydrogen atom),424
C-H,CC(C#N)C[CH][N+](=O)[O-] + [H] (hydrogen atom),405
C-C,[CH2]C(C)C#N + [CH2][N+](=O)[O-],381
C-H,C[C](C#N)CC[N+](=O)[O-] + [H] (hydrogen atom),377
C-C,[CH3] (methyl radical) + N#C[CH]CC[N+](=O)[O-],347
C-C,C[CH]C#N + [CH2]C[N+](=O)[O-],342
C-N,[CH2]CC(C)C#N + O=[N+][O-],255

## O=NOC=CCCl

bond,radicals formed,enthalpy of homolysis (kJ/mol)
C-H,O=NOC=[C]CCl + [H] (hydrogen atom),468
C-C,[CH]=CON=O + [CH2]Cl,425
C-H,O=NOC=C[CH]Cl + [H] (hydrogen atom),349
C-O,[O]N=O + [CH]=CCCl,303
C-Cl,[CH2]C=CON=O + [Cl] (chlorine atom),284
N-O,[N]=O + [O]C=CCCl,71

## COC1CCCOC1

bond,radicals formed,enthalpy of homolysis (kJ/mol)
C-H,COC1C[CH]COC1 + [H] (hydrogen atom),419
C-H,COC1[CH]CCOC1 + [H] (hydrogen atom),417
C-H,COC1CC[CH]OC1 + [H] (hydrogen atom),404
C-H,CO[C]1CCCOC1 + [H] (hydrogen atom),402
C-H,COC1[CH]OCCC1 + [H] (hydrogen atom),401
C-H,[CH2]OC1CCCOC1 + [H] (hydrogen atom),399
C-O,C[O] (methoxy radical) + [CH]1CCCOC1,364
C-O,[CH3] (methyl radical) + [O]C1CCCOC1,348

## CC(=O)N=CC(F)F

bond,radicals formed,enthalpy of homolysis (kJ/mol)
C-F,CC(=O)N=C[CH]F + [F] (fluorine atom),436
C-H,CC(=O)N=[C]C(F)F + [H] (hydrogen atom),420
C-H,[CH2]C(=O)N=CC(F)F + [H] (hydrogen atom),406
C-C,[CH]=NC(C)=O + F[CH]F,382
C-H,CC(=O)N=C[C](F)F + [H] (hydrogen atom),376
C-N,C[C]=O (acetyl radical) + [N]=CC(F)F,320
C-C,[CH3] (methyl radical) + O=[C]N=CC(F)F,299

## CN(C)c1nc(F)c[nH]1

bond,radicals formed,enthalpy of homolysis (kJ/mol)
C-F,CN(C)c1n[c]c[nH]1 + [F] (fluorine atom),544
C-H,CN(C)c1nc(F)[c][nH]1 + [H] (hydrogen atom),475
C-N,C[N]C + Fc1c[nH][c]n1,433
C-H,[CH2]N(C)c1nc(F)c[nH]1 + [H] (hydrogen atom),382
N-H,CN(C)C1=NC(F)=C[N]1 + [H] (hydrogen atom),307
C-N,[CH3] (methyl radical) + C[N]c1nc(F)c[nH]1,265

## COC(=O)c1ccc(Cl)c(C#N)c1

bond,radicals formed,enthalpy of homolysis (kJ/mol)
C-C,COC(=O)c1c[c]c(Cl)cc1 + [C]#N,556
C-H,COC(=O)c1[c]c(C#N)c(Cl)cc1 + [H] (hydrogen atom),484
C-H,COC(=O)c1c[c]c(Cl)c(C#N)c1 + [H] (hydrogen atom),482
C-H,COC(=O)c1[c]cc(Cl)c(C#N)c1 + [H] (hydrogen atom),479
C-C,CO[C]=O + N#Cc1c[c]ccc1Cl,453
C-O,C[O] (methoxy radical) + N#Cc1cc([C]=O)ccc1Cl,426
C-H,[CH2]OC(=O)c1ccc(Cl)c(C#N)c1 + [H] (hydrogen atom),417
C-Cl,COC(=O)c1cc[c]c(C#N)c1 + [Cl] (chlorine atom),405
C-O,[CH3] (methyl radical) + N#Cc1cc(C([O])=O)ccc1Cl,375